Bond dissociation enthalpy by substituent, computed (gas phase, 298.15 K, machine-learned potential, ±0.5 kcal/mol)

substituent,molecule,product,bond dissociation enthalpy (kcal/mol)
ethynyl,C#CCC(O)CS,C#C[CH]C(O)CS + [H],90.4
phenyl,OC(CS)Cc1ccccc1,OC([CH]c1ccccc1)CS + [H],90.9
amino,NCC(O)CS,N[CH]C(O)CS + [H],93.2
acetamido,CC(=O)NCC(O)CS,CC(=O)N[CH]C(O)CS + [H],93.6
dimethylamino,CN(C)CC(O)CS,CN(C)[CH]C(O)CS + [H],93.6
acetyl,CC(=O)CC(O)CS,CC(=O)[CH]C(O)CS + [H],94.0
cyano,N#CCC(O)CS,N#C[CH]C(O)CS + [H],94.3
nitro,O=[N+]([O-])CC(O)CS,O=[N+]([O-])[CH]C(O)CS + [H],98.7
bromo,OC(CS)CBr,OC([CH]Br)CS + [H],99.4
ethyl,CCCC(O)CS,CC[CH]C(O)CS + [H],99.9
isopropyl,CC(C)CC(O)CS,CC(C)[CH]C(O)CS + [H],100.4
acetoxy,CC(=O)OCC(O)CS,CC(=O)O[CH]C(O)CS + [H],100.7

substituent,molecule,product,bond dissociation enthalpy (kcal/mol)
vinyl,C=CCNC(=O)c1cccc(CN)c1,C=C[CH]NC(=O)c1cccc(CN)c1 + [H],78.8
acetyl,CC(=O)CNC(=O)c1cccc(CN)c1,CC(=O)[CH]NC(=O)c1cccc(CN)c1 + [H],80.9
ethynyl,C#CCNC(=O)c1cccc(CN)c1,C#C[CH]NC(=O)c1cccc(CN)c1 + [H],82.1
carbamoyl,NCc1cccc(C(=O)NCC(N)=O)c1,NCc1cccc(C(=O)N[CH]C(N)=O)c1 + [H],85.1
methylthio,CSCNC(=O)c1cccc(CN)c1,CS[CH]NC(=O)c1cccc(CN)c1 + [H],91.2
cyclopropyl,NCc1cccc(C(=O)NCC2CC2)c1,NCc1cccc(C(=O)N[CH]C2CC2)c1 + [H],91.8
ethyl,CCCNC(=O)c1cccc(CN)c1,CC[CH]NC(=O)c1cccc(CN)c1 + [H],92.7
trifluoromethyl,NCc1cccc(C(=O)NCC(F)(F)F)c1,NCc1cccc(C(=O)N[CH]C(F)(F)F)c1 + [H],94.0
tert-butyl,CC(C)(C)CNC(=O)c1cccc(CN)c1,CC(C)(C)[CH]NC(=O)c1cccc(CN)c1 + [H],94.2
chloro,NCc1cccc(C(=O)NCCl)c1,NCc1cccc(C(=O)N[CH]Cl)c1 + [H],94.3
acetoxy,CC(=O)OCNC(=O)c1cccc(CN)c1,CC(=O)O[CH]NC(=O)c1cccc(CN)c1 + [H],97.7
fluoro,NCc1cccc(C(=O)NCF)c1,NCc1cccc(C(=O)N[CH]F)c1 + [H],98.5

substituent,molecule,product,bond dissociation enthalpy (kcal/mol)
dimethylamino,CN(C)c1cocc1C(=O)O,CN(C)c1co[c]c1C(=O)O + [H],119.9
methylthio,CSc1cocc1C(=O)O,CSc1co[c]c1C(=O)O + [H],120.0
tert-butyl,CC(C)(C)c1cocc1C(=O)O,CC(C)(C)c1co[c]c1C(=O)O + [H],120.2
cyclopropyl,O=C(O)c1cocc1C1CC1,O=C(O)c1[c]occ1C1CC1 + [H],120.3
hydroxymethyl,O=C(O)c1cocc1CO,O=C(O)c1[c]occ1CO + [H],120.5
mercapto,O=C(O)c1cocc1S,O=C(O)c1[c]occ1S + [H],120.6
bromo,O=C(O)c1cocc1Br,O=C(O)c1[c]occ1Br + [H],120.8
ethynyl,C#Cc1cocc1C(=O)O,C#Cc1co[c]c1C(=O)O + [H],121.0
acetyl,CC(=O)c1cocc1C(=O)O,CC(=O)c1co[c]c1C(=O)O + [H],122.5
methoxycarbonyl,COC(=O)c1cocc1C(=O)O,COC(=O)c1co[c]c1C(=O)O + [H],122.5
formyl,O=Cc1cocc1C(=O)O,O=Cc1co[c]c1C(=O)O + [H],122.6
nitro,O=C(O)c1cocc1[N+](=O)[O-],O=C(O)c1[c]occ1[N+](=O)[O-] + [H],123.0